# Computed conformers (gas phase, atoms numbered as in the SMILES, hydrogens last, ±0.1 kcal/mol)

## O/N=C/[C@@H]1CCSC1

conformer: shape | ΔE (kcal/mol)
1: H9-O1-N2-C3 -180°; N2-C3-C4-C5 -122° | 0.00
2: H9-O1-N2-C3 -179°; N2-C3-C4-C5 -13° | 0.49
3: H9-O1-N2-C3 179°; N2-C3-C4-C5 -115° | 0.52
4: H9-O1-N2-C3 180°; N2-C3-C4-C5 0° | 0.59
5: H9-O1-N2-C3 179°; N2-C3-C4-C5 123° | 0.91

## O/N=C\[C@@H]1CCSC1

1: H9-O1-N2-C3 -178°; N2-C3-C4-C5 -80° | 0.00
2: H9-O1-N2-C3 179°; N2-C3-C4-C5 -142° | 0.43
3: H9-O1-N2-C3 179°; N2-C3-C4-C5 60° | 2.12
4: H9-O1-N2-C3 180°; N2-C3-C4-C5 56° | 2.82
5: H9-O1-N2-C3 179°; N2-C3-C4-C5 87° | 4.63

## O=C1[C@@H](c2cccs2)CC[C@@H]1[C@H]1CO1

1: C2-C3-C4-C5 -35°; C10-C11-C12-C13 -148° | 0.00
2: C2-C3-C4-C5 -111°; C10-C11-C12-C13 -143° | 0.03
3: C2-C3-C4-C5 26°; C10-C11-C12-C13 -142° | 0.38
4: C2-C3-C4-C5 -98°; C10-C11-C12-C13 -150° | 0.42
5: C2-C3-C4-C5 -92°; C10-C11-C12-C13 -29° | 1.20

## O=C1[C@H]([C@@H]2CO2)CC[C@@H]1c1cccs1

1: C2-C3-C4-C5 33°; C8-C9-C10-C11 -54° | 0.00
2: C2-C3-C4-C5 24°; C8-C9-C10-C11 -92° | 0.78
3: C2-C3-C4-C5 -81°; C8-C9-C10-C11 -151° | 0.81
4: C2-C3-C4-C5 -97°; C8-C9-C10-C11 139° | 1.24

## FC(F)(F)O[C@@]12NCOC[C@H]1C[C@@H]2C#Cc1ccccc1

1: F1-C2-O5-C6 34°; C2-O5-C6-N7 57°; O5 on C6 axial; C13 on C6 equatorial; C12 on C11 equatorial | 0.00
2: F1-C2-O5-C6 153°; C2-O5-C6-N7 57°; O5 on C6 axial; C13 on C6 equatorial; C12 on C11 equatorial | 0.00
3: F1-C2-O5-C6 -149°; C2-O5-C6-N7 82° | 1.96
4: F1-C2-O5-C6 156°; C2-O5-C6-N7 49° | 4.66
5: F1-C2-O5-C6 -22°; C2-O5-C6-N7 80° | 6.05

## C[C@@]12CCS[C@@H]1C[C@@H]2C(=O)C[C@]1(S(C)(=O)=O)SC[C@@H]1[Si](C)(C)C

1: C7-C8-C9-O10 -10°; C8-C9-C11-C12 170°; C9-C11-C12-S13 84°; C11-C12-S13-C14 -75°; C18-C19-Si20-C21 66° | 0.00
2: C7-C8-C9-O10 -6°; C8-C9-C11-C12 176°; C9-C11-C12-S13 81°; C11-C12-S13-C14 -77°; C18-C19-Si20-C21 -51° | 1.58
3: C7-C8-C9-O10 -137°; C8-C9-C11-C12 -159°; C9-C11-C12-S13 63°; C11-C12-S13-C14 -101°; C18-C19-Si20-C21 67° | 2.42
4: C7-C8-C9-O10 -7°; C8-C9-C11-C12 175°; C9-C11-C12-S13 70°; C11-C12-S13-C14 -105°; C18-C19-Si20-C21 64° | 2.64
5: C7-C8-C9-O10 -56°; C8-C9-C11-C12 70°; C9-C11-C12-S13 50°; C11-C12-S13-C14 51°; C18-C19-Si20-C21 -175° | 3.18